# Conformers of C=C(C)[C@](O)(C#N)CP(C)C (calculated, gas phase, atoms numbered as in the SMILES, hydrogens last, ±0.4 kJ/mol)

conformer,shape,ΔE (kJ/mol)
1,C1-C2-C4-O5 -5°; C2-C4-O5-H17 170°; C2-C4-C8-P9 -176°; C4-C8-P9-C10 -99°,0.00
2,C1-C2-C4-O5 -129°; C2-C4-O5-H17 174°; C2-C4-C8-P9 -175°; C4-C8-P9-C10 -99°,1.95
3,C1-C2-C4-O5 115°; C2-C4-O5-H17 -57°; C2-C4-C8-P9 50°; C4-C8-P9-C10 81°,3.35
4,C1-C2-C4-O5 -6°; C2-C4-O5-H17 79°; C2-C4-C8-P9 -68°; C4-C8-P9-C10 -162°,3.85